# Calculated conformers of COc1ccc(CN)[nH]1 (gas phase, atoms numbered as in the SMILES, hydrogens last, ±0.4 kJ/mol)

conformer	shape	relative energy (kJ/mol)
1	C1-O2-C3-C4 0°; C5-C6-C7-N8 -138°; C6-C7-N8-H17 67°	0.00
2	C1-O2-C3-C4 0°; C5-C6-C7-N8 -103°; C6-C7-N8-H17 -62°	7.67
3	C1-O2-C3-C4 -180°; C5-C6-C7-N8 140°; C6-C7-N8-H17 -68°	14.86
4	C1-O2-C3-C4 0°; C5-C6-C7-N8 61°; C6-C7-N8-H17 174°	15.28
5	C1-O2-C3-C4 -171°; C5-C6-C7-N8 -103°; C6-C7-N8-H17 54°	25.10